# Conformers, computed (gas phase, atoms numbered as in the SMILES, hydrogens last, from a machine-learned potential, ±0.1 kcal/mol)

## C1C[C@@H]2CSCC[C@@H]2CN1

| conformer | shape | relative energy (kcal/mol) |
| --- | --- | --- |
| 1 | differs in other angles | 0.00 |
| 2 | differs in other angles | 0.73 |
| 3 | differs in other angles | 3.10 |
| 4 | differs in other angles | 3.72 |

## C1C[C@@H]2CSCC[C@H]2CN1

| conformer | shape | relative energy (kcal/mol) |
| --- | --- | --- |
| 1 | differs in other angles | 0.00 |
| 2 | differs in other angles | 0.61 |
| 3 | differs in other angles | 0.75 |
| 4 | differs in other angles | 5.39 |